Proton affinity by substituent, computed (isolated molecules, 298.15 K, ±2 kJ/mol)

substituent: molecule | product | proton affinity (kJ/mol)
mercapto: CSc1cccc(OCS)c1 | CSc1cccc([OH+]CS)c1 | 798
fluoro: CSc1cccc(OCF)c1 | CSc1cccc([OH+]CF)c1 | 756
vinyl: C=CCOc1cccc(SC)c1 | C=CC[OH+]c1cccc(SC)c1 | 813
trifluoromethyl: CSc1cccc(OCC(F)(F)F)c1 | CSc1cccc([OH+]CC(F)(F)F)c1 | 752
isopropyl: CSc1cccc(OCC(C)C)c1 | CSc1cccc([OH+]CC(C)C)c1 | 815
ethynyl: C#CCOc1cccc(SC)c1 | C#CC[OH+]c1cccc(SC)c1 | 793
cyano: CSc1cccc(OCC#N)c1 | CSc1cccc([OH+]CC#N)c1 | 741
carboxy: CSc1cccc(OCC(=O)O)c1 | CSc1cccc([OH+]CC(=O)O)c1 | 812
formyl: CSc1cccc(OCC=O)c1 | CSc1cccc([OH+]CC=O)c1 | 806
hydroxy: CSc1cccc(OCO)c1 | CSc1cccc([OH+]CO)c1 | 796
ethyl: CCCOc1cccc(SC)c1 | CCC[OH+]c1cccc(SC)c1 | 813
bromo: CSc1cccc(OCBr)c1 | CSc1cccc([OH+]CBr)c1 | 760

isopropyl: CC(C)C1CCC(=O)O1 | CC(C)C1CCC(=O)[OH+]1 | 780
phenyl: O=C1CCC(c2ccccc2)O1 | O=C1CCC(c2ccccc2)[OH+]1 | 785
vinyl: C=CC1CCC(=O)O1 | C=CC1CCC(=O)[OH+]1 | 776
formyl: O=CC1CCC(=O)O1 | O=CC1CCC(=O)[OH+]1 | 766
methyl: CC1CCC(=O)O1 | CC1CCC(=O)[OH+]1 | 772
ethyl: CCC1CCC(=O)O1 | CCC1CCC(=O)[OH+]1 | 777
cyclopropyl: O=C1CCC(C2CC2)O1 | O=C1CCC(C2CC2)[OH+]1 | 786
acetyl: CC(=O)C1CCC(=O)O1 | CC(=O)C1CCC(=O)[OH+]1 | 787
tert-butyl: CC(C)(C)C1CCC(=O)O1 | CC(C)(C)C1CCC(=O)[OH+]1 | 783
methylthio: CSC1CCC(=O)O1 | CSC1CCC(=O)[OH+]1 | 772
hydroxy: O=C1CCC(O)O1 | O=C1CCC(O)[OH+]1 | 755
hydroxymethyl: O=C1CCC(CO)O1 | O=C1CCC(CO)[OH+]1 | 786